## Computed enthalpies of homolysis of COCCC(=O)SC (gas phase, 298.15 K, from a machine-learned potential, ±1.9 kJ/mol)

bond,radicals formed,enthalpy of homolysis (kJ/mol)
C-S,COCC[C]=O + C[S],316.1
C-S,COCCC(=O)[S] + [CH3],325.5
C-C,[CH2]OC + [CH2]C(=O)SC,342.3
C-C,[CH2]COC + CS[C]=O,349.9
C-O,[CH3] + CSC(=O)CC[O],353.4
C-O,C[O] + [CH2]CC(=O)SC,359.9
C-H,COC[CH]C(=O)SC + [H],392.4
C-H,CO[CH]CC(=O)SC + [H],399.7
C-H,[CH2]SC(=O)CCOC + [H],399.9
C-H,[CH2]OCCC(=O)SC + [H],403.8